## Geometry and vibrations of CO[C@H]1[C@@H](C)[C@@]1(B(O)O)N(C)c1ccc2ccccc2c1, C16H20BNO3, computed (isolated molecules, Å, at the energy minimum)

41
C16H20BNO3
B 1.951 0.562 -1.894
C 0.656 -2.819 -0.257
H -2.567 2.839 2.659
H 1.280 0.619 2.406
C 1.694 -0.436 -0.713
H 0.791 1.992 -1.241
C 3.787 -2.950 1.003
O 3.083 -1.726 0.904
H 3.203 -3.773 0.586
H 1.641 -2.153 -2.118
H -2.919 -0.090 -2.018
H -0.595 -0.694 -1.643
C -4.459 1.485 -0.441
C 1.685 0.800 1.411
H 4.743 -2.892 0.476
C 1.577 -1.939 -1.059
C -2.405 0.284 -1.142
C -0.384 0.421 0.210
H -4.979 1.104 -1.310
C -3.096 2.461 1.793
H 3.967 -3.129 2.059
C -2.407 1.614 0.888
H 2.848 0.829 -3.589
C -1.051 1.262 1.088
H -4.919 3.442 2.281
H -0.377 -2.717 -0.585
H 2.714 0.462 1.403
N 0.939 0.047 0.417
O 1.419 1.814 -1.946
H 0.703 -2.565 0.799
C -5.101 2.306 0.452
H -0.553 1.660 1.960
H -6.135 2.578 0.296
O 2.761 0.154 -2.913
H 1.653 1.879 1.216
H 0.941 -3.865 -0.376
C -3.106 1.123 -0.243
C -1.098 -0.057 -0.932
C -4.408 2.796 1.581
C 2.818 -1.417 -0.424
H 3.706 -1.311 -1.040

Vibrational wavenumbers, cm⁻¹: 21, 50, 64, 85, 90, 110, 119, 124, 143, 167, 176, 198, 212, 225, 236, 256, 280, 304, 320, 332, 353, 398, 422, 463, 476, 478, 521, 528, 533, 552, 567, 598, 620, 638, 651, 665, 692, 755, 772, 781, 788, 825, 833, 848, 855, 880, 912, 954, 965, 978, 983, 992, 998, 1022, 1024, 1038, 1042, 1089, 1107, 1128, 1141, 1149, 1152, 1163, 1172, 1179, 1182, 1188, 1211, 1224, 1260, 1261, 1296, 1316, 1340, 1372, 1381, 1405, 1410, 1417, 1422, 1431, 1443, 1467, 1477, 1487, 1496, 1499, 1504, 1507, 1513, 1517, 1526, 1549, 1616, 1645, 1676, 2978, 3011, 3045, 3075, 3078, 3110, 3122, 3142, 3144, 3160, 3170, 3172, 3174, 3183, 3190, 3204, 3207, 3218, 3828, 3853
Zero-point energy: 893 kJ/mol
Entropy at 298.15 K (vibrations below 60 cm^-1 counted as 60): 602.7 J/(mol K)
Rotational constants (GHz): 0.648, 0.173, 0.164